Reaction thermochemistry, calculated (isolated molecules, 298.15 K, from a machine-learned potential, ±2 kJ/mol)

reaction: type | reaction enthalpy (kJ/mol)
CNC(=O)PCC(F)F + O (water) → O=C(O)PCC(F)F + CN (methylamine): reverse of the condensation of the acid with methylamine | 32.8
COC(=O)PCC(F)F + O (water) → O=C(O)PCC(F)F + CO (methanol): reverse of the esterification with methanol | 22.6
O=C(O)PC(Cl)C(F)F + Cl (hydrogen chloride) → O=C(O)PCC(F)F + ClCl (chlorine): reverse of the chlorination of a saturated carbon | 94.8
CCPC(=O)O + FCF → O=C(O)PCC(F)F + C (methane): reverse of the exchange of groups with methane | -36.3
CCPC(=O)O + CF (fluoromethane) → O=C(O)PCCF + C (methane): reverse of the exchange of groups with methane | -24.3
CNC(=O)PCCF + O (water) → O=C(O)PCCF + CN (methylamine): reverse of the condensation of the acid with methylamine | 26.8
O=C(O)PC(Cl)CF + Cl (hydrogen chloride) → O=C(O)PCCF + ClCl (chlorine): reverse of the chlorination of a saturated carbon | 105.7
O=C(O)PCC(F)Cl + Cl (hydrogen chloride) → O=C(O)PCCF + ClCl (chlorine): reverse of the chlorination of a saturated carbon | 130.2
COC(=O)PCOC(F)(F)F + O (water) → O=C(O)PCOC(F)(F)F + CO (methanol): reverse of the esterification with methanol | 23.1
O=C(O)PC(Cl)OC(F)(F)F + Cl (hydrogen chloride) → O=C(O)PCOC(F)(F)F + ClCl (chlorine): reverse of the chlorination of a saturated carbon | 105.8
CNC(=O)PCOC(F)(F)F + O (water) → O=C(O)PCOC(F)(F)F + CN (methylamine): reverse of the condensation of the acid with methylamine | 33.9
OCCPC1CC1 → O=CCPC1CC1 + [H][H] (hydrogen): reverse of the hydrogenation of the C=O bond | 62.3
O=CCPC1(Cl)CC1 + Cl (hydrogen chloride) → O=CCPC1CC1 + ClCl (chlorine): reverse of the chlorination of a saturated carbon | 114.9
COC(O)CPC1CC1 → O=CCPC1CC1 + CO (methanol): reverse of the addition of methanol to the carbonyl group | 44.2
O=CC(Cl)PC1CC1 + Cl (hydrogen chloride) → O=CCPC1CC1 + ClCl (chlorine): reverse of the chlorination of a saturated carbon | 109.5
CC=O (acetaldehyde) + CPO → O=CCPO + C (methane): reverse of the exchange of groups with methane | -14.1
N#CC(O)CPO → O=CCPO + C#N (hydrogen cyanide): reverse of the addition of hydrogen cyanide to the carbonyl group | 50.7
C=O (formaldehyde) + CCPO → O=CCPO + C (methane): reverse of the exchange of groups with methane | -52.4
CN=CCPO + O (water) → O=CCPO + CN (methylamine): reverse of the imine formation with methylamine | 31.2
CCP[N+](=O)[O-] + CCl (chloromethane) → O=[N+]([O-])PCCCl + C (methane): reverse of the exchange of groups with methane | -14.7
O=[N+]([O-])PCCO + Cl (hydrogen chloride) → O=[N+]([O-])PCCCl + O (water): reverse of the exchange of chlorine for hydroxyl | -20.9
O=[N+]([O-])PC(Cl)CCl + Cl (hydrogen chloride) → O=[N+]([O-])PCCCl + ClCl (chlorine): reverse of the chlorination of a saturated carbon | 104.9
O=[N+]([O-])PCC(Cl)Cl + Cl (hydrogen chloride) → O=[N+]([O-])PCCCl + ClCl (chlorine): reverse of the chlorination of a saturated carbon | 110.2